Effects of one substituent (calculated, gas phase, 298.15 K, from a machine-learned potential, ±0.5 kcal/mol)

Bond dissociation enthalpy

substituent,molecule,product,bond dissociation enthalpy (kcal/mol)
isopropenyl,C=C(C)NC(=S)NS(C)=O,C=C(C)N[C]=S + CS([NH])=O,75.0
4-methoxyphenyl,COc1ccc(NC(=S)NS(C)=O)cc1,COc1ccc(N[C]=S)cc1 + CS([NH])=O,77.2
2-thienyl,CS(=O)NC(=S)Nc1cccs1,CS([NH])=O + S=[C]Nc1cccs1,78.0
H,CS(=O)NC(N)=S,CS([NH])=O + N[C]=S,78.4
hydroxymethyl,CS(=O)NC(=S)NCO,CS([NH])=O + OCN[C]=S,79.6
ethynyl,C#CNC(=S)NS(C)=O,C#CN[C]=S + CS([NH])=O,82.1

Deprotonation enthalpy

substituent,molecule,product,deprotonation enthalpy (kcal/mol)
acetyl,CC(=O)C(Nc1ccncc1)C(=O)O,CC(=O)C([N-]c1ccncc1)C(=O)O,331.8
2-furyl,O=C(O)C(Nc1ccncc1)c1ccco1,O=C(O)C([N-]c1ccncc1)c1ccco1,333.6
methoxy,COC(Nc1ccncc1)C(=O)O,COC([N-]c1ccncc1)C(=O)O,334.4
methyl,CC(Nc1ccncc1)C(=O)O,CC([N-]c1ccncc1)C(=O)O,336.5
H,O=C(O)CNc1ccncc1,O=C(O)C[N-]c1ccncc1,336.5
allyl,C=CCC(Nc1ccncc1)C(=O)O,C=CCC([N-]c1ccncc1)C(=O)O,342.4

Proton affinity

substituent,molecule,product,proton affinity (kcal/mol)
nitro,CSC(N)C(=O)OC[N+](=O)[O-],CSC(N)C(=[OH+])OC[N+](=O)[O-],196.8
cyano,CSC(N)C(=O)OCC#N,CSC(N)C(=[OH+])OCC#N,197.9
trifluoromethyl,CSC(N)C(=O)OCC(F)(F)F,CSC(N)C(=[OH+])OCC(F)(F)F,199.0
methylsulfonyl,CSC(N)C(=O)OCS(C)(=O)=O,CSC(N)C(=[OH+])OCS(C)(=O)=O,200.1
hydroxy,CSC(N)C(=O)OCO,CSC(N)C(=[OH+])OCO,204.3
ethynyl,C#CCOC(=O)C(N)SC,C#CCOC(=[OH+])C(N)SC,205.9
carbamoyl,CSC(N)C(=O)OCC(N)=O,CSC(N)C(=[OH+])OCC(N)=O,206.1
mercapto,CSC(N)C(=O)OCS,CSC(N)C(=[OH+])OCS,206.3
methyl,CCOC(=O)C(N)SC,CCOC(=[OH+])C(N)SC,208.1
methoxycarbonyl,COC(=O)COC(=O)C(N)SC,COC(=O)COC(=[OH+])C(N)SC,208.1
ethyl,CCCOC(=O)C(N)SC,CCCOC(=[OH+])C(N)SC,208.7
vinyl,C=CCOC(=O)C(N)SC,C=CCOC(=[OH+])C(N)SC,208.8
methoxy,COCOC(=O)C(N)SC,COCOC(=[OH+])C(N)SC,209.1
isopropyl,CSC(N)C(=O)OCC(C)C,CSC(N)C(=[OH+])OCC(C)C,209.1
acetyl,CSC(N)C(=O)OCC(C)=O,CSC(N)C(=[OH+])OCC(C)=O,209.5
tert-butyl,CSC(N)C(=O)OCC(C)(C)C,CSC(N)C(=[OH+])OCC(C)(C)C,210.0
cyclopropyl,CSC(N)C(=O)OCC1CC1,CSC(N)C(=[OH+])OCC1CC1,210.2
phenyl,CSC(N)C(=O)OCc1ccccc1,CSC(N)C(=[OH+])OCc1ccccc1,210.6
hydroxymethyl,CSC(N)C(=O)OCCO,CSC(N)C(=[OH+])OCCO,211.0
benzyl,CSC(N)C(=O)OCCc1ccccc1,CSC(N)C(=[OH+])OCCc1ccccc1,211.6